**Calculated bond dissociation enthalpies of Clc1ccc(-c2ccccn2)cc1 (2-(4-chlorophenyl)pyridine) (isolated molecules, 298.15 K, ±0.6 kcal/mol)**

bond,radicals formed,bond dissociation enthalpy (kcal/mol)
C-C,Clc1cc[c]cc1 + [c]1ccccn1,114.9
C-H,Clc1[c]cc(-c2ccccn2)cc1 + [H] (hydrogen atom),114.5
C-H,Clc1ccc(-c2cc[c]cn2)cc1 + [H] (hydrogen atom),113.8
C-H,Clc1ccc(-c2c[c]ccn2)cc1 + [H] (hydrogen atom),112.1
C-H,Clc1ccc(-c2[c]cccn2)cc1 + [H] (hydrogen atom),111.6
C-H,Clc1c[c]c(-c2ccccn2)cc1 + [H] (hydrogen atom),111.6
C-H,Clc1ccc(-c2ccc[c]n2)cc1 + [H] (hydrogen atom),107.0
C-Cl,[Cl] (chlorine atom) + [c]1ccc(-c2ccccn2)cc1,97.3